Conformers (computed, isolated molecules, atoms numbered as in the SMILES, hydrogens last, machine-learned potential, ±0.4 kJ/mol)

N/C=C\N1CCC[C@@](CF)(S(=O)(=O)Nc2cncs2)[C@@H]1C(F)F

conformer: shape, ΔE (kJ/mol)
1: H24-N1-C2-C3 -81°; C2-C3-N4-C5 -154°; C7-C8-C9-F10 -50°; C7-C8-S11-O12 -37°; C8-S11-N14-C15 -81°, 0.00
2: H24-N1-C2-C3 -165°; C2-C3-N4-C5 150°; C7-C8-C9-F10 170°; C7-C8-S11-O12 -71°; C8-S11-N14-C15 -96°, 5.30
3: H24-N1-C2-C3 -154°; C2-C3-N4-C5 -92°; C7-C8-C9-F10 170°; C7-C8-S11-O12 29°; C8-S11-N14-C15 104°, 11.08
4: H24-N1-C2-C3 150°; C2-C3-N4-C5 104°; C7-C8-C9-F10 44°; C7-C8-S11-O12 -169°; C8-S11-N14-C15 94°, 15.97
5: H24-N1-C2-C3 -153°; C2-C3-N4-C5 125°; C7-C8-C9-F10 31°; C7-C8-S11-O12 63°; C8-S11-N14-C15 -109°, 20.52

N/C=C\N1CCC[C@@](CF)(S(=O)(=O)Nc2cncs2)[C@H]1C(F)F

1: H24-N1-C2-C3 -29°; C2-C3-N4-C5 157°; C7-C8-C9-F10 -180°; C7-C8-S11-O12 63°; C8-S11-N14-C15 -81°, 0.00
2: H24-N1-C2-C3 157°; C2-C3-N4-C5 149°; C7-C8-C9-F10 -169°; C7-C8-S11-O12 -59°; C8-S11-N14-C15 -77°, 6.34
3: H24-N1-C2-C3 155°; C2-C3-N4-C5 144°; C7-C8-C9-F10 -173°; C7-C8-S11-O12 55°; C8-S11-N14-C15 124°, 10.99
4: H24-N1-C2-C3 -156°; C2-C3-N4-C5 153°; C7-C8-C9-F10 172°; C7-C8-S11-O12 161°; C8-S11-N14-C15 70°, 11.54
5: H24-N1-C2-C3 -158°; C2-C3-N4-C5 146°; C7-C8-C9-F10 -62°; C7-C8-S11-O12 -56°; C8-S11-N14-C15 -78°, 14.82